**Computed reaction enthalpies from bond strengths (isolated molecules, 298.15 K, bond dissociation enthalpies in kJ/mol, machine-learned potential, ±2 kJ/mol)**

O=CCC(O)CF + hydrogen chloride (Cl) → O=CCC(O)Cl + fluoromethane (CF); broken C-C in O=CCC(O)CF 370, Cl-H in hydrogen chloride (Cl) 431; formed C-Cl in O=CCC(O)Cl 345, C-H in fluoromethane (CF) 423; ΔH 801 - 768 = 33 kJ/mol

O=CCC(O)c1cccs1 + hydrogen sulfide (S) → O=CCC(O)S + thiophene (c1ccsc1); broken C-C in O=CCC(O)c1cccs1 433, S-H in hydrogen sulfide (S) 380; formed C-S in O=CCC(O)S 295, C-H in thiophene (c1ccsc1) 493; ΔH 813 - 788 = 25 kJ/mol

O=CCC(O)c1ccncc1 + chloromethane (CCl) → CC(=O)CC(O)c1ccncc1 + hydrogen chloride (Cl); broken C-H in O=CCC(O)c1ccncc1 378, C-Cl in chloromethane (CCl) 350; formed C-C in CC(=O)CC(O)c1ccncc1 361, H-Cl in hydrogen chloride (Cl) 431; ΔH 728 - 792 = -64 kJ/mol